Computed reaction thermochemistry (gas phase, 298.15 K, from a machine-learned potential, ±0.7 kcal/mol):

{"reaction": "O=P(O)(O)OP(=O)(O)OCOc1ccccc1 + O ⇌ O=P(O)(O)OP(=O)(O)O + OCOc1ccccc1", "type": "hydrolysis of the phosphate", "heat_of_reaction_kcal_per_mol": -1.8}
{"reaction": "O=P(O)(O)OP(=O)(O)OCOc1ccccc1 + O[N+](=O)[O-] ⇌ O=[N+]([O-])c1ccccc1OCOP(=O)(O)OP(=O)(O)O + O", "type": "nitration of the aromatic ring with nitric acid", "heat_of_reaction_kcal_per_mol": -24.0}
{"reaction": "O=P(O)(O)OP(=O)(O)OCOc1ccccc1 + O[N+](=O)[O-] ⇌ O=[N+]([O-])c1ccc(OCOP(=O)(O)OP(=O)(O)O)cc1 + O", "type": "nitration of the aromatic ring with nitric acid", "heat_of_reaction_kcal_per_mol": -30.8}
{"reaction": "O=P(O)(O)OP(=O)(O)OCOc1ccccc1 + ClCl ⇌ O=P(O)(O)OP(=O)(O)OCOc1ccc(Cl)cc1 + Cl", "type": "chlorination of the aromatic ring", "heat_of_reaction_kcal_per_mol": -31.4}
{"reaction": "CON1CCOC(C2CC2)C1 + ClCl ⇌ CON1CC(C2CC2)OCC1Cl + Cl", "type": "chlorination of a saturated carbon", "heat_of_reaction_kcal_per_mol": -31.5}
{"reaction": "CON1CCOC(C2CC2)C1 + [H][H] ⇌ CCCC1CN(OC)CCO1", "type": "opening of the three-membered ring with hydrogen", "heat_of_reaction_kcal_per_mol": -35.7}
{"reaction": "CON1CCOC(C2CC2)C1 + ClCl ⇌ CON1CCOC(C2CC2)C1Cl + Cl", "type": "chlorination of a saturated carbon", "heat_of_reaction_kcal_per_mol": -31.6}
{"reaction": "CON1CCOC(C2CC2)C1 + [H][H] ⇌ CON1CCOC(C(C)C)C1", "type": "opening of the three-membered ring with hydrogen", "heat_of_reaction_kcal_per_mol": -37.7}
{"reaction": "COC(=O)c1ccc(Cl)cc1N(C)C + ClCl ⇌ COC(=O)c1cc(Cl)c(Cl)cc1N(C)C + Cl", "type": "chlorination of the aromatic ring", "heat_of_reaction_kcal_per_mol": -26.7}
{"reaction": "COC(=O)c1ccc(Cl)cc1N(C)C + O ⇌ CN(C)c1cc(Cl)ccc1C(=O)O + CO", "type": "hydrolysis of the C(=O)-O bond", "heat_of_reaction_kcal_per_mol": 1.4}
{"reaction": "COC(=O)c1ccc(Cl)cc1N(C)C + O[N+](=O)[O-] ⇌ COC(=O)c1ccc(Cl)c([N+](=O)[O-])c1N(C)C + O", "type": "nitration of the aromatic ring with nitric acid", "heat_of_reaction_kcal_per_mol": -20.8}
{"reaction": "COC(=O)c1ccc(Cl)cc1N(C)C + O[N+](=O)[O-] ⇌ COC(=O)c1cc([N+](=O)[O-])c(Cl)cc1N(C)C + O", "type": "nitration of the aromatic ring with nitric acid", "heat_of_reaction_kcal_per_mol": -23.6}
{"reaction": "Sc1cc(C2CC2)ccn1 + ClCl ⇌ Sc1cc(C2CC2)c(Cl)cn1 + Cl", "type": "chlorination of the aromatic ring", "heat_of_reaction_kcal_per_mol": -27.5}
{"reaction": "Sc1cc(C2CC2)ccn1 + O[N+](=O)[O-] ⇌ O=[N+]([O-])c1c(C2CC2)ccnc1S + O", "type": "nitration of the aromatic ring with nitric acid", "heat_of_reaction_kcal_per_mol": -23.4}
{"reaction": "Sc1cc(C2CC2)ccn1 + [H][H] ⇌ CC(C)c1ccnc(S)c1", "type": "opening of the three-membered ring with hydrogen", "heat_of_reaction_kcal_per_mol": -36.3}
{"reaction": "Sc1cc(C2CC2)ccn1 + O[N+](=O)[O-] ⇌ O=[N+]([O-])c1cc(C2CC2)cc(S)n1 + O", "type": "nitration of the aromatic ring with nitric acid", "heat_of_reaction_kcal_per_mol": -29.0}
{"reaction": "O=C(O)CNC(=O)NCC(=O)O + CN ⇌ CNC(=O)CNC(=O)NCC(=O)O + O", "type": "condensation of the acid with methylamine", "heat_of_reaction_kcal_per_mol": -8.2}
{"reaction": "O=C(O)CNC(=O)NCC(=O)O + O ⇌ NCC(=O)O + O=C(O)CNC(=O)O", "type": "hydrolysis of the C(=O)-N bond", "heat_of_reaction_kcal_per_mol": 3.2}
{"reaction": "O=C(O)CNC(=O)NCC(=O)O + CO ⇌ COC(=O)CNC(=O)NCC(=O)O + O", "type": "esterification with methanol", "heat_of_reaction_kcal_per_mol": -5.2}
{"reaction": "O=C(O)CNC(=O)NCC(=O)O + C ⇌ CCNC(=O)NCC(=O)O + O=CO", "type": "exchange of groups with methane", "heat_of_reaction_kcal_per_mol": 8.6}
{"reaction": "OCC1CCCC(S)O1 ⇌ C=C1CCCC(S)O1 + O", "type": "loss of water", "heat_of_reaction_kcal_per_mol": 8.6}
{"reaction": "OCC1CCCC(S)O1 ⇌ O=CC1CCCC(S)O1 + [H][H]", "type": "loss of hydrogen from the alcohol", "heat_of_reaction_kcal_per_mol": 20.2}
{"reaction": "OCC1CCCC(S)O1 + ClCl ⇌ OCC1OC(S)CCC1Cl + Cl", "type": "chlorination of a saturated carbon", "heat_of_reaction_kcal_per_mol": -30.1}
{"reaction": "OCC1CCCC(S)O1 + ClCl ⇌ OC(Cl)C1CCCC(S)O1 + Cl", "type": "chlorination of a saturated carbon", "heat_of_reaction_kcal_per_mol": -32.6}